## Conformers, computed (gas phase, atoms numbered as in the SMILES, hydrogens last, machine-learned potential, ±0.1 kcal/mol)

### N#CC[C@H](F)Cc1ccccc1

| conformer | shape | relative energy (kcal/mol) |
| --- | --- | --- |
| 1 | C2-C3-C4-F5 -178°; C3-C4-C6-C7 51°; C4-C6-C7-C8 -101° | 0.00 |
| 2 | C2-C3-C4-F5 -174°; C3-C4-C6-C7 -176°; C4-C6-C7-C8 -84° | 1.10 |
| 3 | C2-C3-C4-F5 -64°; C3-C4-C6-C7 -65°; C4-C6-C7-C8 -73° | 1.24 |
| 4 | C2-C3-C4-F5 -65°; C3-C4-C6-C7 51°; C4-C6-C7-C8 72° | 1.57 |
| 5 | C2-C3-C4-F5 67°; C3-C4-C6-C7 -176°; C4-C6-C7-C8 96° | 1.71 |

### C=C(C)/C=C(/N)C1CC1

| conformer | shape | relative energy (kcal/mol) |
| --- | --- | --- |
| 1 | C1-C2-C4-C5 -37°; C4-C5-N6-H16 13°; C4-C5-C7-C8 -44° | 0.00 |
| 2 | C1-C2-C4-C5 -179°; C4-C5-N6-H16 -7°; C4-C5-C7-C8 -108° | 0.09 |
| 3 | C1-C2-C4-C5 -45°; C4-C5-N6-H16 -20°; C4-C5-C7-C8 -152° | 0.35 |
| 4 | C1-C2-C4-C5 -36°; C4-C5-N6-H16 -160°; C4-C5-C7-C8 -51° | 0.64 |

### C=C(C)/C=C(\N)C1CC1

| conformer | shape | relative energy (kcal/mol) |
| --- | --- | --- |
| 1 | C1-C2-C4-C5 35°; C4-C5-N6-H16 19°; C4-C5-C7-C8 -102° | 0.00 |
| 2 | C1-C2-C4-C5 -32°; C4-C5-N6-H16 -156°; C4-C5-C7-C8 -102° | 0.48 |